Electron affinities of radicals, computed (isolated molecules, 298.15 K, ±2 kJ/mol)

radical,anion,electron affinity (kJ/mol)
COC([NH])(C#N)CC(C)C,COC([NH-])(C#N)CC(C)C,220.2
COCC(C)([NH])C#N,COCC(C)([NH-])C#N,172.1